Bond lengths and angles, computed (gas phase, atoms numbered as in the SMILES, hydrogens last)

**C=CCOC(=O)[C@@H](N)C(C)(C)C**

{"bond": "C1=C2", "length_angstrom": 1.331}
{"bond": "C2-C3", "length_angstrom": 1.492}
{"bond": "C3-O4", "length_angstrom": 1.445}
{"bond": "O4-C5", "length_angstrom": 1.342}
{"bond": "C5=O6", "length_angstrom": 1.208}
{"bond": "C5-C7", "length_angstrom": 1.520}
{"bond": "C7-N8", "length_angstrom": 1.457}
{"bond": "C7-C9", "length_angstrom": 1.551}
{"bond": "C9-C10", "length_angstrom": 1.528}
{"bond": "C9-C11", "length_angstrom": 1.527}
{"bond": "C9-C12", "length_angstrom": 1.527}

{"angle": "C1-C2-C3", "value_degrees": 122.7}
{"angle": "C2-C3-O4", "value_degrees": 111.6}
{"angle": "C3-O4-C5", "value_degrees": 115.4}
{"angle": "O4-C5-O6", "value_degrees": 123.6}
{"angle": "O4-C5-C7", "value_degrees": 112.2}
{"angle": "O6-C5-C7", "value_degrees": 124.2}
{"angle": "C5-C7-N8", "value_degrees": 111.2}
{"angle": "C5-C7-C9", "value_degrees": 111.1}
{"angle": "N8-C7-C9", "value_degrees": 111.0}
{"angle": "C7-C9-C10", "value_degrees": 110.2}
{"angle": "C7-C9-C11", "value_degrees": 110.8}
{"angle": "C7-C9-C12", "value_degrees": 107.7}
{"angle": "C10-C9-C11", "value_degrees": 109.5}
{"angle": "C10-C9-C12", "value_degrees": 109.1}

**C=CCOC(=O)[C@@H](N)C(C)C**

{"bond": "C1=C2", "length_angstrom": 1.331}
{"bond": "C2-C3", "length_angstrom": 1.492}
{"bond": "C3-O4", "length_angstrom": 1.445}
{"bond": "O4-C5", "length_angstrom": 1.342}
{"bond": "C5=O6", "length_angstrom": 1.206}
{"bond": "C5-C7", "length_angstrom": 1.520}
{"bond": "C7-N8", "length_angstrom": 1.452}
{"bond": "C7-C9", "length_angstrom": 1.542}
{"bond": "C9-C10", "length_angstrom": 1.522}
{"bond": "C9-C11", "length_angstrom": 1.525}

{"angle": "C1-C2-C3", "value_degrees": 122.7}
{"angle": "C2-C3-O4", "value_degrees": 111.3}
{"angle": "C3-O4-C5", "value_degrees": 115.4}
{"angle": "O4-C5-O6", "value_degrees": 123.8}
{"angle": "O4-C5-C7", "value_degrees": 111.4}
{"angle": "O6-C5-C7", "value_degrees": 124.8}
{"angle": "C5-C7-N8", "value_degrees": 112.5}
{"angle": "C5-C7-C9", "value_degrees": 109.2}
{"angle": "N8-C7-C9", "value_degrees": 111.4}
{"angle": "C7-C9-C10", "value_degrees": 110.1}
{"angle": "C7-C9-C11", "value_degrees": 111.4}
{"angle": "C10-C9-C11", "value_degrees": 110.8}

**C=CCOC(=O)[C@@H](N)C(F)(F)F**

{"bond": "C1=C2", "length_angstrom": 1.331}
{"bond": "C2-C3", "length_angstrom": 1.491}
{"bond": "C3-O4", "length_angstrom": 1.450}
{"bond": "O4-C5", "length_angstrom": 1.331}
{"bond": "C5=O6", "length_angstrom": 1.203}
{"bond": "C5-C7", "length_angstrom": 1.521}
{"bond": "C7-N8", "length_angstrom": 1.440}
{"bond": "C7-C9", "length_angstrom": 1.528}
{"bond": "C9-F10", "length_angstrom": 1.334}
{"bond": "C9-F11", "length_angstrom": 1.340}
{"bond": "C9-F12", "length_angstrom": 1.333}

{"angle": "C1-C2-C3", "value_degrees": 122.5}
{"angle": "C2-C3-O4", "value_degrees": 111.2}
{"angle": "C3-O4-C5", "value_degrees": 115.3}
{"angle": "O4-C5-O6", "value_degrees": 125.4}
{"angle": "O4-C5-C7", "value_degrees": 111.5}
{"angle": "O6-C5-C7", "value_degrees": 123.1}
{"angle": "C5-C7-N8", "value_degrees": 108.4}
{"angle": "C5-C7-C9", "value_degrees": 109.3}
{"angle": "N8-C7-C9", "value_degrees": 113.4}
{"angle": "C7-C9-F10", "value_degrees": 112.1}
{"angle": "C7-C9-F11", "value_degrees": 109.8}
{"angle": "C7-C9-F12", "value_degrees": 112.0}
{"angle": "F10-C9-F11", "value_degrees": 107.3}
{"angle": "F10-C9-F12", "value_degrees": 107.8}

**C=CCOC(=O)[C@@H](N)C=O**

{"bond": "C1=C2", "length_angstrom": 1.331}
{"bond": "C2-C3", "length_angstrom": 1.488}
{"bond": "C3-O4", "length_angstrom": 1.447}
{"bond": "O4-C5", "length_angstrom": 1.338}
{"bond": "C5=O6", "length_angstrom": 1.202}
{"bond": "C5-C7", "length_angstrom": 1.520}
{"bond": "C7-N8", "length_angstrom": 1.436}
{"bond": "C7-C9", "length_angstrom": 1.524}
{"bond": "C9=O10", "length_angstrom": 1.204}

{"angle": "C1-C2-C3", "value_degrees": 122.9}
{"angle": "C2-C3-O4", "value_degrees": 107.3}
{"angle": "C3-O4-C5", "value_degrees": 114.8}
{"angle": "O4-C5-O6", "value_degrees": 124.7}
{"angle": "O4-C5-C7", "value_degrees": 110.9}
{"angle": "O6-C5-C7", "value_degrees": 124.5}
{"angle": "C5-C7-N8", "value_degrees": 112.5}
{"angle": "C5-C7-C9", "value_degrees": 108.6}
{"angle": "N8-C7-C9", "value_degrees": 112.9}
{"angle": "C7-C9-O10", "value_degrees": 122.4}

**C=CCOC(=O)[C@@H](N)CN**

{"bond": "C1=C2", "length_angstrom": 1.331}
{"bond": "C2-C3", "length_angstrom": 1.492}
{"bond": "C3-O4", "length_angstrom": 1.446}
{"bond": "O4-C5", "length_angstrom": 1.341}
{"bond": "C5=O6", "length_angstrom": 1.206}
{"bond": "C5-C7", "length_angstrom": 1.517}
{"bond": "C7-N8", "length_angstrom": 1.451}
{"bond": "C7-C9", "length_angstrom": 1.539}
{"bond": "C9-N10", "length_angstrom": 1.450}

{"angle": "C1-C2-C3", "value_degrees": 122.6}
{"angle": "C2-C3-O4", "value_degrees": 111.5}
{"angle": "C3-O4-C5", "value_degrees": 115.6}
{"angle": "O4-C5-O6", "value_degrees": 124.1}
{"angle": "O4-C5-C7", "value_degrees": 111.4}
{"angle": "O6-C5-C7", "value_degrees": 124.5}
{"angle": "C5-C7-N8", "value_degrees": 113.1}
{"angle": "C5-C7-C9", "value_degrees": 108.5}
{"angle": "N8-C7-C9", "value_degrees": 109.1}
{"angle": "C7-C9-N10", "value_degrees": 114.2}

**C=CCOC(=O)[C@@H](N)S(C)(=O)=O**

{"bond": "C1=C2", "length_angstrom": 1.330}
{"bond": "C2-C3", "length_angstrom": 1.494}
{"bond": "C3-O4", "length_angstrom": 1.437}
{"bond": "O4-C5", "length_angstrom": 1.329}
{"bond": "C5=O6", "length_angstrom": 1.205}
{"bond": "C5-C7", "length_angstrom": 1.515}
{"bond": "C7-N8", "length_angstrom": 1.431}
{"bond": "C7-S9", "length_angstrom": 1.830}
{"bond": "S9-C10", "length_angstrom": 1.762}
{"bond": "S9=O11", "length_angstrom": 1.436}
{"bond": "S9=O12", "length_angstrom": 1.436}

{"angle": "C1-C2-C3", "value_degrees": 125.6}
{"angle": "C2-C3-O4", "value_degrees": 112.7}
{"angle": "C3-O4-C5", "value_degrees": 116.0}
{"angle": "O4-C5-O6", "value_degrees": 125.6}
{"angle": "O4-C5-C7", "value_degrees": 112.2}
{"angle": "O6-C5-C7", "value_degrees": 122.2}
{"angle": "C5-C7-N8", "value_degrees": 114.2}
{"angle": "C5-C7-S9", "value_degrees": 108.7}
{"angle": "N8-C7-S9", "value_degrees": 109.7}
{"angle": "C7-S9-C10", "value_degrees": 106.1}
{"angle": "C7-S9-O11", "value_degrees": 105.1}
{"angle": "C7-S9-O12", "value_degrees": 107.7}
{"angle": "C10-S9-O11", "value_degrees": 108.6}
{"angle": "C10-S9-O12", "value_degrees": 108.9}